**Computed reaction energies (isolated molecules, 298.15 K, machine-learned potential, ±0.03 eV)**

reaction	type	reaction enthalpy (eV)
CC(=O)Nc1ccc(C(C)(C)C)s1 + O (water) → CC(=O)O (acetic acid) + CC(C)(C)c1ccc(N)s1	hydrolysis of the C(=O)-N bond	0.147
CC(=O)Nc1ccc(C(C)(C)C)s1 + ClCl (chlorine) → CC(=O)Nc1sc(C(C)(C)C)cc1Cl + Cl (hydrogen chloride)	chlorination of the aromatic ring	-1.303
CC(=O)Nc1ccc(C(C)(C)C)s1 + ClCl (chlorine) → CC(=O)Nc1cc(Cl)c(C(C)(C)C)s1 + Cl (hydrogen chloride)	chlorination of the aromatic ring	-1.185
CC(=O)Nc1ccc(C(C)(C)C)s1 + C (methane) → CC (ethane) + CC(C)(C)c1ccc(NC=O)s1	exchange of groups with methane	0.392
O=c1ccocc1 + ClCl (chlorine) → O=c1ccocc1Cl + Cl (hydrogen chloride)	chlorination of the aromatic ring	-1.119
O=c1ccocc1 + O[N+](=O)[O-] (nitric acid) → O=c1ccoc([N+](=O)[O-])c1 + O (water)	nitration of the aromatic ring with nitric acid	-0.977
O=c1ccocc1 + O[N+](=O)[O-] (nitric acid) → O=c1ccocc1[N+](=O)[O-] + O (water)	nitration of the aromatic ring with nitric acid	-0.904
O=c1ccocc1 + ClCl (chlorine) → O=c1ccoc(Cl)c1 + Cl (hydrogen chloride)	chlorination of the aromatic ring	-1.185
CP(C)C(O)(C#N)Cc1ccc(Cl)cc1 + ClCl (chlorine) → CP(C)C(O)(C#N)C(Cl)c1ccc(Cl)cc1 + Cl (hydrogen chloride)	chlorination of a saturated carbon	-1.232
CP(C)C(O)(C#N)Cc1ccc(Cl)cc1 + O[N+](=O)[O-] (nitric acid) → CP(C)C(O)(C#N)Cc1ccc(Cl)cc1[N+](=O)[O-] + O (water)	nitration of the aromatic ring with nitric acid	-1.165
CP(C)C(O)(C#N)Cc1ccc(Cl)cc1 + ClCl (chlorine) → CP(C)C(O)(C#N)Cc1ccc(Cl)c(Cl)c1 + Cl (hydrogen chloride)	chlorination of the aromatic ring	-1.128
CP(C)C(O)(C#N)Cc1ccc(Cl)cc1 + ClCl (chlorine) → CP(CCl)C(O)(C#N)Cc1ccc(Cl)cc1 + Cl (hydrogen chloride)	chlorination of a saturated carbon	-1.127
CC(=O)c1cc2ccc(C(C)C)cc2o1 + [H][H] (hydrogen) → CC(C)c1ccc2cc(C(C)O)oc2c1	hydrogenation of the C=O bond	-0.548
CC(=O)c1cc2ccc(C(C)C)cc2o1 + O[N+](=O)[O-] (nitric acid) → CC(=O)c1oc2cc(C(C)C)ccc2c1[N+](=O)[O-] + O (water)	nitration of the aromatic ring with nitric acid	-0.894
CC(=O)c1cc2ccc(C(C)C)cc2o1 + C (methane) → CC=O (acetaldehyde) + Cc1cc2ccc(C(C)C)cc2o1	exchange of groups with methane	0.360
CC(=O)c1cc2ccc(C(C)C)cc2o1 + O[N+](=O)[O-] (nitric acid) → CC(=O)c1cc2cc([N+](=O)[O-])c(C(C)C)cc2o1 + O (water)	nitration of the aromatic ring with nitric acid	-1.154
CC(C)(C)N1CCC(C(N)=O)C1 + C (methane) → CC (ethane) + CC(C)N1CCC(C(N)=O)C1	exchange of groups with methane	0.154
CC(C)(C)N1CCC(C(N)=O)C1 + ClCl (chlorine) → CC(C)(C)N1CCC(Cl)(C(N)=O)C1 + Cl (hydrogen chloride)	chlorination of a saturated carbon	-1.233
CC(C)(C)N1CCC(C(N)=O)C1 + O (water) → CC(C)(C)N1CCC(C(=O)O)C1 + N (ammonia)	hydrolysis of the C(=O)-N bond	0.066
CC(C)(C)N1CCC(C(N)=O)C1 + ClCl (chlorine) → CC(C)(CCl)N1CCC(C(N)=O)C1 + Cl (hydrogen chloride)	chlorination of a saturated carbon	-1.240
C=CC(C#N)NC=CC + O (water) → CC=CNC(C#N)C(C)O	addition of water to the C=C bond	-0.633
C=CC(C#N)NC=CC + BrBr (bromine) → C=CC(C#N)NC(Br)C(C)Br	addition of bromine to the C=C bond	-1.199
C=CC(C#N)NC=CC + C (methane) → C#N (hydrogen cyanide) + C=CC(C)NC=CC	exchange of groups with methane	0.313
C=CC(C#N)NC=CC + BrBr (bromine) → CC=CNC(C#N)C(Br)CBr	addition of bromine to the C=C bond	-1.233
NCc1cccc(C(=O)NCC(=O)O)c1 + ClCl (chlorine) → NC(Cl)c1cccc(C(=O)NCC(=O)O)c1 + Cl (hydrogen chloride)	chlorination of a saturated carbon	-1.501
NCc1cccc(C(=O)NCC(=O)O)c1 + O[N+](=O)[O-] (nitric acid) → NCc1cc(C(=O)NCC(=O)O)ccc1[N+](=O)[O-] + O (water)	nitration of the aromatic ring with nitric acid	-1.183
NCc1cccc(C(=O)NCC(=O)O)c1 + ClCl (chlorine) → NCc1cccc(C(=O)NCC(=O)O)c1Cl + Cl (hydrogen chloride)	chlorination of the aromatic ring	-1.188
NCc1cccc(C(=O)NCC(=O)O)c1 + ClCl (chlorine) → NCc1cccc(C(=O)NC(Cl)C(=O)O)c1 + Cl (hydrogen chloride)	chlorination of a saturated carbon	-1.190
C=CNC(=O)NP(C)C + ClCl (chlorine) → C=CNC(=O)NP(C)CCl + Cl (hydrogen chloride)	chlorination of a saturated carbon	-1.089
C=CNC(=O)NP(C)C + [H][H] (hydrogen) → CCNC(=O)NP(C)C	hydrogenation of the C=C bond	-1.150
C=CNC(=O)NP(C)C + BrBr (bromine) → CP(C)NC(=O)NC(Br)CBr	addition of bromine to the C=C bond	-1.148
C=CNC(=O)NP(C)C + O (water) → CP(C)NC(=O)NCCO	addition of water to the C=C bond	-0.303
O=C(CC(=O)C1CC1)B(O)O + ClCl (chlorine) → O=C(CC(=O)C1CC1Cl)B(O)O + Cl (hydrogen chloride)	chlorination of a saturated carbon	-1.150
O=C(CC(=O)C1CC1)B(O)O + O (water) → O=C(CC(O)(O)C1CC1)B(O)O	hydration of the carbonyl group	-0.183
O=C(CC(=O)C1CC1)B(O)O + CO (methanol) → COC(O)(CC(=O)B(O)O)C1CC1	addition of methanol to the carbonyl group	-0.246
O=C(CC(=O)C1CC1)B(O)O + NO (hydroxylamine) → O=C(CC(=NO)B(O)O)C1CC1 + O (water)	oxime formation	-0.750
CC(=O)OCC(=O)C=CCO → CC(=O)OCC(=O)C=CC=O + [H][H] (hydrogen)	loss of hydrogen from the alcohol	0.755
CC(=O)OCC(=O)C=CCO + C (methane) → C=CCO (allyl alcohol) + CC(=O)COC(C)=O	exchange of groups with methane	0.234
CC(=O)OCC(=O)C=CCO + [H][H] (hydrogen) → CC(=O)OCC(O)C=CCO	hydrogenation of the C=O bond	-0.643
CC(=O)OCC(=O)C=CCO + O (water) → CC(=O)OCC(=O)CC(O)CO	addition of water to the C=C bond	-0.590